## Reaction energies (calculated, isolated molecules, 298.15 K, machine-learned potential, ±3 kJ/mol)

reaction: type, heat of reaction (kJ/mol), Gibbs energy of reaction (kJ/mol)
NCc1csc(C2CC2)n1 + ClCl ⇌ NC(Cl)c1csc(C2CC2)n1 + Cl: chlorination of a saturated carbon, -142.4, -138.8
NCc1csc(C2CC2)n1 + ClCl ⇌ NCc1csc(C2(Cl)CC2)n1 + Cl: chlorination of a saturated carbon, -116.3, -112.3
NCc1csc(C2CC2)n1 + C ⇌ CN + Cc1csc(C2CC2)n1: exchange of groups with methane, 18.4, 10.0
NCc1csc(C2CC2)n1 + [H][H] ⇌ CC(C)c1nc(CN)cs1: opening of the three-membered ring with hydrogen, -152.0, -119.0
NCc1csc(C2CC2)n1 + O[N+](=O)[O-] ⇌ NCc1nc(C2CC2)sc1[N+](=O)[O-] + O: nitration of the aromatic ring with nitric acid, -106.0, -98.4
NCc1csc(C2CC2)n1 + [H][H] ⇌ CCCc1nc(CN)cs1: opening of the three-membered ring with hydrogen, -146.4, -113.7
NCc1csc(C2CC2)n1 + ClCl ⇌ NCc1nc(C2CC2)sc1Cl + Cl: chlorination of the aromatic ring, -103.8, -101.9
CSSCC(N)=O + ClCl ⇌ NC(=O)CSSCCl + Cl: chlorination of a saturated carbon, -111.8, -107.0
CSSCC(N)=O + [H][H] ⇌ CS + NC(=O)CS: cleavage of the disulfide with hydrogen, -19.3, -34.6
CSSCC(N)=O + O ⇌ CSSCC(=O)O + N: hydrolysis of the C(=O)-N bond, 11.4, 12.6
CSSCC(N)=O + C ⇌ CC(N)=O + CSSC: exchange of groups with methane, 14.2, 0.9
CSSCC(N)=O + ClCl ⇌ CSSC(Cl)C(N)=O + Cl: chlorination of a saturated carbon, -109.5, -106.0
CSSCC(N)=O + C ⇌ CCSSC + NC=O: exchange of groups with methane, 33.4, 23.1
C=CC=C(C(=O)S)c1ccc(F)cc1 + O[N+](=O)[O-] ⇌ C=CC=C(C(=O)S)c1ccc(F)cc1[N+](=O)[O-] + O: nitration of the aromatic ring with nitric acid, -109.6, -101.3
C=CC=C(C(=O)S)c1ccc(F)cc1 + Br ⇌ C=CCC(Br)(C(=O)S)c1ccc(F)cc1: addition of hydrogen bromide to the C=C bond, -23.4, 22.6
C=CC=C(C(=O)S)c1ccc(F)cc1 + C ⇌ C=CC=C(C)c1ccc(F)cc1 + O=CS: exchange of groups with methane, 42.3, 32.4
C=CC=C(C(=O)S)c1ccc(F)cc1 + BrBr ⇌ O=C(S)C(=CC(Br)CBr)c1ccc(F)cc1: addition of bromine to the C=C bond, -100.4, -50.4
C=CC=C(C(=O)S)c1ccc(F)cc1 + BrBr ⇌ C=CC(Br)C(Br)(C(=O)S)c1ccc(F)cc1: addition of bromine to the C=C bond, -61.5, -9.4
C=CC=C(C(=O)S)c1ccc(F)cc1 + ClCl ⇌ C=CC=C(C(=O)S)c1ccc(F)cc1Cl + Cl: chlorination of the aromatic ring, -119.6, -116.3
C=CC=C(C(=O)S)c1ccc(F)cc1 + Br ⇌ C=CC(Br)C(C(=O)S)c1ccc(F)cc1: addition of hydrogen bromide to the C=C bond, -39.3, 6.6
C=CC=C(C(=O)S)c1ccc(F)cc1 + C ⇌ C=CC=CC(=O)S + Cc1ccc(F)cc1: exchange of groups with methane, 21.7, 7.4
CC(C)(C)c1cscc1O + ClCl ⇌ CC(C)(C)c1csc(Cl)c1O + Cl: chlorination of the aromatic ring, -114.1, -112.1
CC(C)(C)c1cscc1O + O[N+](=O)[O-] ⇌ CC(C)(C)c1csc([N+](=O)[O-])c1O + O: nitration of the aromatic ring with nitric acid, -143.4, -134.7
CC(C)(C)c1cscc1O + O[N+](=O)[O-] ⇌ CC(C)(C)c1c(O)csc1[N+](=O)[O-] + O: nitration of the aromatic ring with nitric acid, -75.2, -70.1
CC(C)(C)c1cscc1O + C ⇌ CC + CC(C)c1cscc1O: exchange of groups with methane, 19.8, 12.9
CC(C)(C)c1cscc1O + C ⇌ CC(C)C + Cc1cscc1O: exchange of groups with methane, 14.8, 3.9
CC(C)(C)c1cscc1O + ClCl ⇌ CC(C)(CCl)c1cscc1O + Cl: chlorination of a saturated carbon, -121.4, -119.2
CC(C)(C)c1cscc1O + ClCl ⇌ CC(C)(C)c1c(O)csc1Cl + Cl: chlorination of the aromatic ring, -89.8, -87.2
NCOc1cccc(C=O)c1 + O[N+](=O)[O-] ⇌ NCOc1cc(C=O)cc([N+](=O)[O-])c1 + O: nitration of the aromatic ring with nitric acid, -122.3, -117.6
NCOc1cccc(C=O)c1 + O[N+](=O)[O-] ⇌ NCOc1cccc(C=O)c1[N+](=O)[O-] + O: nitration of the aromatic ring with nitric acid, -88.9, -85.4
NCOc1cccc(C=O)c1 + ClCl ⇌ NC(Cl)Oc1cccc(C=O)c1 + Cl: chlorination of a saturated carbon, -129.9, -127.8
NCOc1cccc(C=O)c1 + C#N ⇌ N#CC(O)c1cccc(OCN)c1: addition of hydrogen cyanide to the carbonyl group, -32.3, 12.0
NCOc1cccc(C=O)c1 + NO ⇌ NCOc1cccc(C=NO)c1 + O: oxime formation, -51.6, -46.2
NCOc1cccc(C=O)c1 + ClCl ⇌ NCOc1cccc(C=O)c1Cl + Cl: chlorination of the aromatic ring, -104.9, -103.7
NCOc1cccc(C=O)c1 + [H][H] ⇌ NCOc1cccc(CO)c1: hydrogenation of the C=O bond, -56.3, -23.0
NCOc1cccc(C=O)c1 + CO ⇌ COC(O)c1cccc(OCN)c1: addition of methanol to the carbonyl group, -32.9, 20.3
CC(=O)Nc1cc(C(F)(F)F)no1 + O[N+](=O)[O-] ⇌ CC(=O)Nc1onc(C(F)(F)F)c1[N+](=O)[O-] + O: nitration of the aromatic ring with nitric acid, -87.1, -75.7
CC(=O)Nc1cc(C(F)(F)F)no1 + C ⇌ CC + O=CNc1cc(C(F)(F)F)no1: exchange of groups with methane, 42.8, 42.5
CC(=O)Nc1cc(C(F)(F)F)no1 + ClCl ⇌ O=C(CCl)Nc1cc(C(F)(F)F)no1 + Cl: chlorination of a saturated carbon, -107.2, -101.6
CC(=O)Nc1cc(C(F)(F)F)no1 + O ⇌ CC(=O)O + Nc1cc(C(F)(F)F)no1: hydrolysis of the C(=O)-N bond, 3.1, -2.4
CC(=O)Nc1cc(C(F)(F)F)no1 + ClCl ⇌ CC(=O)Nc1onc(C(F)(F)F)c1Cl + Cl: chlorination of the aromatic ring, -83.2, -78.1
CP(C)NC(=O)O + ClCl ⇌ CP(CCl)NC(=O)O + Cl: chlorination of a saturated carbon, -107.3, -104.9
CP(C)NC(=O)O + CO ⇌ COC(=O)NP(C)C + O: esterification with methanol, -18.5, -14.1
CP(C)NC(=O)O + O ⇌ CP(C)N + O=C(O)O: hydrolysis of the C(=O)-N bond, 30.0, 25.8
CP(C)NC(=O)O + CN ⇌ CNC(=O)NP(C)C + O: condensation of the acid with methylamine, -19.9, -19.9
C=Cc1ccc(Cc2ccccc2)cn1 + O ⇌ OCCc1ccc(Cc2ccccc2)cn1: addition of water to the C=C bond, -39.0, 9.8
C=Cc1ccc(Cc2ccccc2)cn1 + [H][H] ⇌ CCc1ccc(Cc2ccccc2)cn1: hydrogenation of the C=C bond, -118.2, -83.3
C=Cc1ccc(Cc2ccccc2)cn1 + Cl ⇌ ClCCc1ccc(Cc2ccccc2)cn1: addition of hydrogen chloride to the C=C bond, -56.1, -10.9
C=Cc1ccc(Cc2ccccc2)cn1 + ClCl ⇌ C=Cc1ccc(Cc2cccc(Cl)c2)cn1 + Cl: chlorination of the aromatic ring, -123.4, -120.0
C=Cc1ccc(Cc2ccccc2)cn1 + ClCl ⇌ C=Cc1ccc(Cc2ccccc2Cl)cn1 + Cl: chlorination of the aromatic ring, -125.4, -121.4
C=Cc1ccc(Cc2ccccc2)cn1 + Br ⇌ CC(Br)c1ccc(Cc2ccccc2)cn1: addition of hydrogen bromide to the C=C bond, -67.7, -21.7
C=Cc1ccc(Cc2ccccc2)cn1 + O[N+](=O)[O-] ⇌ C=Cc1ccc(Cc2ccccc2[N+](=O)[O-])cn1 + O: nitration of the aromatic ring with nitric acid, -118.6, -109.9
C=Cc1ccc(Cc2ccccc2)cn1 + ClCl ⇌ C=Cc1ccc(C(Cl)c2ccccc2)cn1 + Cl: chlorination of a saturated carbon, -116.2, -113.4